Computed enthalpies of isomers (gas phase, 298.15 K)

**C3H7FO3 (±1.4 kJ/mol)**

| isomer | relative enthalpy (kJ/mol) |
| --- | --- |
| OCOCOCF | 69 |
| OCC(O)(O)CF | 7 |
| OC[C@H](O)[C@H](O)F | 0 |

**C11H10ClNO3 (±1.1 kJ/mol)**

| isomer | relative enthalpy (kJ/mol) |
| --- | --- |
| C=CO[C@H](Cl)/C=C\c1ccc([N+](=O)[O-])cc1 | 5 |
| C=CO[C@H](Cl)/C=C/c1ccc([N+](=O)[O-])cc1 | 0 |

**C8H12N2O (±0.9 kJ/mol)**

| isomer | relative enthalpy (kJ/mol) |
| --- | --- |
| CC(=O)N[C@@H]1C=C[C@H](N)C=C1 | 1 |
| CC(=O)N[C@@H]1C=C[C@@H](N)C=C1 | 0 |

**C4H7FO3 (±0.8 kJ/mol)**

| isomer | relative enthalpy (kJ/mol) |
| --- | --- |
| OO[C@H]1C[C@@H](F)CO1 | 6 |
| OO[C@H]1C[C@H](F)CO1 | 0 |

**C11H12O3S (±3 kJ/mol)**

| isomer | relative enthalpy (kJ/mol) |
| --- | --- |
| CS(=O)(=O)[C@H]1[C@H]2[C@H](Oc3ccccc3)[C@H]21 | 242 |
| C=CO[C@H](/C=C/c1cccs1)OC(C)=O | 73 |
| COc1ccc(C(=O)/C=C/[C@H](O)S)cc1 | 65 |
| COc1ccc([C@H](O)/C=C/C(=O)S)cc1 | 53 |
| CS[C@H]1COC(=O)[C@@H]1Oc1ccccc1 | 0 |

**C5H10O2S2 (±1.7 kJ/mol)**

| isomer | relative enthalpy (kJ/mol) |
| --- | --- |
| C[S@](=O)CSC[C@H]1CO1 | 225 |
| CS/C=C\OC[S@](C)=O | 219 |
| COCSSC[C@H]1CO1 | 197 |
| CCC(=S)OC[S@](C)=O | 150 |
| C[S@](=O)CC(=S)CCO | 147 |
| C=CS(=O)(=O)CCSC | 136 |
| C[C@H]1C[C@H](S(C)(=O)=O)S1 | 93 |
| COCSSCC(C)=O | 73 |
| CS(=O)(=O)[C@H]1CCCS1 | 38 |
| CSCSC(=O)CCO | 34 |
| COC(=O)CSCSC | 27 |
| CCSSCC(=O)OC | 0 |

**C10H10F3NO (±1 kJ/mol)**

| isomer | relative enthalpy (kJ/mol) |
| --- | --- |
| O/N=C(/CCc1ccccc1)C(F)(F)F | 14 |
| O/N=C(\CCc1ccccc1)C(F)(F)F | 0 |

**C6H7NO2 (±0.8 kJ/mol)**

| isomer | relative enthalpy (kJ/mol) |
| --- | --- |
| N#CC/C=C\[C@H](O)C=O | 11 |
| N#CC/C=C/[C@H](O)C=O | 0 |